Electron affinities of radicals (computed, gas phase, 298.15 K, ±0.02 eV):

{"radical": "[O]P(=O)(O)OCCF", "anion": "O=P([O-])(O)OCCF", "electron_affinity_ev": 4.523}
{"radical": "NCOC(=O)[CH]Cl", "anion": "NCOC(=O)[CH-]Cl", "electron_affinity_ev": 1.931}
{"radical": "CSc1csc(C[O])n1", "anion": "CSc1csc(C[O-])n1", "electron_affinity_ev": 2.652}
{"radical": "[C]#CC(=O)C(=O)C(C)=O", "anion": "[C-]#CC(=O)C(=O)C(C)=O", "electron_affinity_ev": 4.200}
{"radical": "C#CC(=O)C(=O)C([CH2])=O", "anion": "C#CC(=O)C(=O)C([CH2-])=O", "electron_affinity_ev": 2.837}
{"radical": "[C]#CCOCOC", "anion": "[C-]#CCOCOC", "electron_affinity_ev": 3.187}
{"radical": "O=C([SiH3])C(=O)[S]", "anion": "O=C([SiH3])C(=O)[S-]", "electron_affinity_ev": 3.484}
{"radical": "[CH2]S(=O)C=COC", "anion": "[CH2-]S(=O)C=COC", "electron_affinity_ev": 1.836}